## Calculated reaction enthalpies from bond strengths (isolated molecules, 298.15 K, bond dissociation enthalpies in kcal/mol, ±0.5 kcal/mol)

O=C(O)c1nccc(Br)n1 + ClCl → Cl + O=C(O)c1ncc(Cl)c(Br)n1
Broken: H-C in O=C(O)c1nccc(Br)n1 116.3, Cl-Cl in ClCl 57.8
Formed: H-Cl in Cl 103.0, C-Cl in O=C(O)c1ncc(Cl)c(Br)n1 96.5
ΔH = 174.1 - 199.5 = -25.4 kcal/mol

O=C(O)c1nccc(Cc2ccccc2)n1 + BrBr → O=C(O)Br + Brc1nccc(Cc2ccccc2)n1
Broken: C-C in O=C(O)c1nccc(Cc2ccccc2)n1 99.4, Br-Br in BrBr 46.0
Formed: C-Br in O=C(O)Br 68.8, C-Br in Brc1nccc(Cc2ccccc2)n1 77.8
ΔH = 145.4 - 146.6 = -1.2 kcal/mol

O=C(O)c1ncccn1 + F → O=C(O)c1ncc(F)cn1 + [H][H]
Broken: C-H in O=C(O)c1ncccn1 115.2, F-H in F 136.3
Formed: C-F in O=C(O)c1ncc(F)cn1 125.1, H-H in [H][H] 104.1
ΔH = 251.5 - 229.2 = 22.3 kcal/mol

O=Cc1nccc(F)n1 + F → Fc1ccnc(F)n1 + C=O
Broken: C-C in O=Cc1nccc(F)n1 91.5, F-H in F 136.3
Formed: C-F in Fc1ccnc(F)n1 129.5, C-H in C=O 88.1
ΔH = 227.8 - 217.6 = 10.2 kcal/mol

O=[N+]([O-])c1ccc(-c2ccncn2)cc1 + Br → O=[N+]([O-])c1ccc(-c2ccnc(Br)n2)cc1 + [H][H]
Broken: C-H in O=[N+]([O-])c1ccc(-c2ccncn2)cc1 109.0, Br-H in Br 87.2
Formed: C-Br in O=[N+]([O-])c1ccc(-c2ccnc(Br)n2)cc1 77.6, H-H in [H][H] 104.1
ΔH = 196.2 - 181.7 = 14.5 kcal/mol